Computed geometry (isolated molecules, Å, at the energy minimum):

19
C5H11NO2
O 2.0568 0.1907 0.5356
H -3.5358 0.0952 1.0094
H -2.4052 -1.1594 1.5599
H -1.2717 0.1628 -1.7715
N -1.6005 0.3347 0.2768
H 2.6680 1.4015 -1.0139
C -0.2709 0.4122 0.6860
H -2.3159 0.4808 2.2278
H 3.7177 -1.1785 -0.8131
H 3.8930 0.8623 0.1791
O 3.3288 -0.4561 -1.3117
C 3.0237 0.5689 -0.4074
C 0.7991 0.0128 -0.0103
H -2.8864 -0.2960 -1.2197
H 0.7684 -0.4699 -0.9762
C -2.5106 -0.0924 1.3236
H -0.1182 0.8626 1.6584
C -1.8262 -0.3391 -0.9803
H -1.5142 -1.3930 -0.9524
SMILES: CN(C)/C=C/OCO

19
C5H11NO2
H 0.9583 0.7124 0.9971
H 1.8261 0.6349 -0.9633
C -0.9952 0.2175 -0.5944
H -0.5585 -2.4283 -0.5490
H -1.9798 -0.1742 -0.8443
H -1.9533 -1.4213 1.2423
C 0.2631 -1.7773 -0.2243
C -1.0722 -0.8288 1.5207
O 1.5003 1.5146 0.8609
N -0.2352 -0.5319 0.3584
C 1.6116 1.6065 -0.5076
H 2.3898 2.3235 -0.7445
C -0.6603 1.3657 -1.1988
O 0.4478 2.1312 -1.1454
H -0.4908 -1.3899 2.2503
H 0.8569 -2.3089 0.5177
H -1.3906 1.8061 -1.8632
H -1.4058 0.1021 1.9727
H 0.8878 -1.5540 -1.0852
SMILES: CN(C)/C=C\OCO